# Tautomeric equilibria (calculated, gas phase, 298.15 K, ±1.4 to 3 kJ/mol)

| tautomer A | tautomer B | ΔH (A to B) (kJ/mol) | ΔG (A to B) (kJ/mol) |
| --- | --- | --- | --- |
| C#CC(N)C(=O)OCC=C | C#CC(N)=C(O)OCC=C | 73.9 | 76.0 |
| C#CC(N)C(=O)OCC=C | C#CC(=N)C(O)OCC=C | 68.8 | 72.4 |
| O=C1CC1C(F)F | OC1=CC1C(F)F | 81.5 | 80.3 |
| O=C1CC1C(F)F | OC1=C(C(F)F)C1 | 95.5 | 92.4 |
| CC(=O)CC(=O)NCC=O | C=C(O)C=C(O)NCC=O | 118.0 | 121.8 |
| CC(=O)CC(=O)NCC=O | C=C(O)CC(=O)NCC=O | 38.8 | 43.0 |
| CC(=O)CC(=O)NCC=O | CC(=O)CC(O)=NC=CO | 57.6 | 61.5 |
| CC(=O)CC(=O)NCC=O | CC(O)=CC(O)=NCC=O | 53.9 | 61.1 |
| NCc1cnnc(O)c1 | NCc1cn[nH]c(=O)c1 | -25.8 | -26.0 |
| CC(=O)OC(CC#N)C1CO1 | C=C(O)OC(CC#N)C1CO1 | 111.1 | 115.7 |
| Cc1ccc(C=CC(C=O)c2ccncc2)cc1 | Cc1ccc(C=CC(=CO)c2ccncc2)cc1 | -1.3 | 1.1 |
| Cc1ccc(C=CC(C=O)c2ccncc2)cc1 | Cc1ccc(CC=C(C=O)c2ccncc2)cc1 | -13.9 | -10.8 |
| Cc1ccc(C=CC(C=O)c2ccncc2)cc1 | Cc1ccc(C=CC(C=O)=C2C=CNC=C2)cc1 | 27.5 | 30.6 |
| CCC=NC(=O)CC1CCC1 | CCC=NC(O)=CC1CCC1 | 57.8 | 58.3 |
| NCCCC(N)=O | N=C(O)CCCN | 52.2 | 49.6 |
| NCCCC(N)=O | NCCC=C(N)O | 82.8 | 83.6 |